Bond dissociation enthalpies, computed (isolated molecules, 298.15 K, machine-learned potential, ±0.5 kcal/mol)

CC(C)(C)c1ccnc(C2CC2)c1:

{"bond": "C-C", "radicals_formed": "[CH3] (methyl radical) + C[C](C)c1ccnc(C2CC2)c1", "bond_dissociation_enthalpy_kcal_per_mol": 76.3}
{"bond": "C-C", "radicals_formed": "C[C](C)C (tert-butyl radical) + [c]1ccnc(C2CC2)c1", "bond_dissociation_enthalpy_kcal_per_mol": 98.5}
{"bond": "C-C", "radicals_formed": "CC(C)(C)c1c[c]ncc1 + [CH]1CC1", "bond_dissociation_enthalpy_kcal_per_mol": 110.6}
{"bond": "C-H", "radicals_formed": "[CH2]C(C)(C)c1ccnc(C2CC2)c1 + [H] (hydrogen atom)", "bond_dissociation_enthalpy_kcal_per_mol": 102.4}
{"bond": "C-H", "radicals_formed": "CC(C)(C)c1[c]cnc(C2CC2)c1 + [H] (hydrogen atom)", "bond_dissociation_enthalpy_kcal_per_mol": 112.6}
{"bond": "C-H", "radicals_formed": "CC(C)(C)c1c[c]nc(C2CC2)c1 + [H] (hydrogen atom)", "bond_dissociation_enthalpy_kcal_per_mol": 106.8}
{"bond": "C-H", "radicals_formed": "CC(C)(C)c1ccnc([C]2CC2)c1 + [H] (hydrogen atom)", "bond_dissociation_enthalpy_kcal_per_mol": 101.3}
{"bond": "C-H", "radicals_formed": "CC(C)(C)c1ccnc(C2[CH]C2)c1 + [H] (hydrogen atom)", "bond_dissociation_enthalpy_kcal_per_mol": 108.8}
{"bond": "C-H", "radicals_formed": "CC(C)(C)c1[c]c(C2CC2)ncc1 + [H] (hydrogen atom)", "bond_dissociation_enthalpy_kcal_per_mol": 111.8}

CC(C)(C)c1ccnc(C=O)c1:

{"bond": "C-C", "radicals_formed": "[CH3] (methyl radical) + C[C](C)c1ccnc(C=O)c1", "bond_dissociation_enthalpy_kcal_per_mol": 76.1}
{"bond": "C-C", "radicals_formed": "C[C](C)C (tert-butyl radical) + O=Cc1c[c]ccn1", "bond_dissociation_enthalpy_kcal_per_mol": 99.5}
{"bond": "C-C", "radicals_formed": "CC(C)(C)c1c[c]ncc1 + [CH]=O (formyl radical)", "bond_dissociation_enthalpy_kcal_per_mol": 94.4}
{"bond": "C-H", "radicals_formed": "[CH2]C(C)(C)c1ccnc(C=O)c1 + [H] (hydrogen atom)", "bond_dissociation_enthalpy_kcal_per_mol": 102.5}
{"bond": "C-H", "radicals_formed": "CC(C)(C)c1[c]cnc(C=O)c1 + [H] (hydrogen atom)", "bond_dissociation_enthalpy_kcal_per_mol": 112.4}
{"bond": "C-H", "radicals_formed": "CC(C)(C)c1c[c]nc(C=O)c1 + [H] (hydrogen atom)", "bond_dissociation_enthalpy_kcal_per_mol": 107.8}
{"bond": "C-H", "radicals_formed": "CC(C)(C)c1ccnc([C]=O)c1 + [H] (hydrogen atom)", "bond_dissociation_enthalpy_kcal_per_mol": 93.4}
{"bond": "C-H", "radicals_formed": "CC(C)(C)c1[c]c(C=O)ncc1 + [H] (hydrogen atom)", "bond_dissociation_enthalpy_kcal_per_mol": 113.9}

CC(C)(C)c1ccnc(CN)c1:

{"bond": "C-C", "radicals_formed": "[CH3] (methyl radical) + C[C](C)c1ccnc(CN)c1", "bond_dissociation_enthalpy_kcal_per_mol": 76.1}
{"bond": "C-C", "radicals_formed": "C[C](C)C (tert-butyl radical) + NCc1c[c]ccn1", "bond_dissociation_enthalpy_kcal_per_mol": 98.6}
{"bond": "C-C", "radicals_formed": "CC(C)(C)c1c[c]ncc1 + [CH2]N", "bond_dissociation_enthalpy_kcal_per_mol": 92.2}
{"bond": "C-N", "radicals_formed": "[CH2]c1cc(C(C)(C)C)ccn1 + [NH2] (amino radical)", "bond_dissociation_enthalpy_kcal_per_mol": 75.0}
{"bond": "C-H", "radicals_formed": "[CH2]C(C)(C)c1ccnc(CN)c1 + [H] (hydrogen atom)", "bond_dissociation_enthalpy_kcal_per_mol": 102.4}
{"bond": "C-H", "radicals_formed": "CC(C)(C)c1[c]cnc(CN)c1 + [H] (hydrogen atom)", "bond_dissociation_enthalpy_kcal_per_mol": 112.5}
{"bond": "C-H", "radicals_formed": "CC(C)(C)c1c[c]nc(CN)c1 + [H] (hydrogen atom)", "bond_dissociation_enthalpy_kcal_per_mol": 106.8}
{"bond": "C-H", "radicals_formed": "CC(C)(C)c1ccnc([CH]N)c1 + [H] (hydrogen atom)", "bond_dissociation_enthalpy_kcal_per_mol": 77.3}
{"bond": "N-H", "radicals_formed": "CC(C)(C)c1ccnc(C[NH])c1 + [H] (hydrogen atom)", "bond_dissociation_enthalpy_kcal_per_mol": 99.9}
{"bond": "C-H", "radicals_formed": "CC(C)(C)c1[c]c(CN)ncc1 + [H] (hydrogen atom)", "bond_dissociation_enthalpy_kcal_per_mol": 111.6}

CC(C)(C)c1ccnc(Cl)c1:

{"bond": "C-C", "radicals_formed": "[CH3] (methyl radical) + C[C](C)c1ccnc(Cl)c1", "bond_dissociation_enthalpy_kcal_per_mol": 76.2}
{"bond": "C-C", "radicals_formed": "C[C](C)C (tert-butyl radical) + Clc1c[c]ccn1", "bond_dissociation_enthalpy_kcal_per_mol": 99.7}
{"bond": "C-Cl", "radicals_formed": "CC(C)(C)c1c[c]ncc1 + [Cl] (chlorine atom)", "bond_dissociation_enthalpy_kcal_per_mol": 93.1}
{"bond": "C-H", "radicals_formed": "[CH2]C(C)(C)c1ccnc(Cl)c1 + [H] (hydrogen atom)", "bond_dissociation_enthalpy_kcal_per_mol": 102.7}
{"bond": "C-H", "radicals_formed": "CC(C)(C)c1[c]cnc(Cl)c1 + [H] (hydrogen atom)", "bond_dissociation_enthalpy_kcal_per_mol": 113.1}
{"bond": "C-H", "radicals_formed": "CC(C)(C)c1c[c]nc(Cl)c1 + [H] (hydrogen atom)", "bond_dissociation_enthalpy_kcal_per_mol": 108.2}
{"bond": "C-H", "radicals_formed": "CC(C)(C)c1[c]c(Cl)ncc1 + [H] (hydrogen atom)", "bond_dissociation_enthalpy_kcal_per_mol": 113.3}

CC(C)(C)c1ccnc(S(C)(=O)=O)c1:

{"bond": "C-C", "radicals_formed": "[CH3] (methyl radical) + C[C](C)c1ccnc(S(C)(=O)=O)c1", "bond_dissociation_enthalpy_kcal_per_mol": 75.8}
{"bond": "C-C", "radicals_formed": "C[C](C)C (tert-butyl radical) + CS(=O)(=O)c1c[c]ccn1", "bond_dissociation_enthalpy_kcal_per_mol": 100.3}
{"bond": "C-S", "radicals_formed": "CC(C)(C)c1c[c]ncc1 + C[S](=O)=O", "bond_dissociation_enthalpy_kcal_per_mol": 77.3}
{"bond": "C-S", "radicals_formed": "CC(C)(C)c1ccnc([S](=O)=O)c1 + [CH3] (methyl radical)", "bond_dissociation_enthalpy_kcal_per_mol": 73.0}
{"bond": "C-H", "radicals_formed": "[CH2]C(C)(C)c1ccnc(S(C)(=O)=O)c1 + [H] (hydrogen atom)", "bond_dissociation_enthalpy_kcal_per_mol": 102.9}
{"bond": "C-H", "radicals_formed": "CC(C)(C)c1[c]cnc(S(C)(=O)=O)c1 + [H] (hydrogen atom)", "bond_dissociation_enthalpy_kcal_per_mol": 112.8}
{"bond": "C-H", "radicals_formed": "CC(C)(C)c1c[c]nc(S(C)(=O)=O)c1 + [H] (hydrogen atom)", "bond_dissociation_enthalpy_kcal_per_mol": 108.3}
{"bond": "C-H", "radicals_formed": "[CH2]S(=O)(=O)c1cc(C(C)(C)C)ccn1 + [H] (hydrogen atom)", "bond_dissociation_enthalpy_kcal_per_mol": 104.7}
{"bond": "C-H", "radicals_formed": "CC(C)(C)c1[c]c(S(C)(=O)=O)ncc1 + [H] (hydrogen atom)", "bond_dissociation_enthalpy_kcal_per_mol": 114.5}

CC(C)(C)c1ccnc(S)c1:

{"bond": "C-C", "radicals_formed": "[CH3] (methyl radical) + C[C](C)c1ccnc(S)c1", "bond_dissociation_enthalpy_kcal_per_mol": 76.3}
{"bond": "C-C", "radicals_formed": "C[C](C)C (tert-butyl radical) + Sc1c[c]ccn1", "bond_dissociation_enthalpy_kcal_per_mol": 99.2}
{"bond": "C-S", "radicals_formed": "CC(C)(C)c1c[c]ncc1 + [SH] (sulfanyl radical)", "bond_dissociation_enthalpy_kcal_per_mol": 85.1}
{"bond": "C-H", "radicals_formed": "[CH2]C(C)(C)c1ccnc(S)c1 + [H] (hydrogen atom)", "bond_dissociation_enthalpy_kcal_per_mol": 102.2}
{"bond": "C-H", "radicals_formed": "CC(C)(C)c1[c]cnc(S)c1 + [H] (hydrogen atom)", "bond_dissociation_enthalpy_kcal_per_mol": 113.0}
{"bond": "C-H", "radicals_formed": "CC(C)(C)c1c[c]nc(S)c1 + [H] (hydrogen atom)", "bond_dissociation_enthalpy_kcal_per_mol": 107.8}
{"bond": "S-H", "radicals_formed": "CC(C)(C)c1ccnc([S])c1 + [H] (hydrogen atom)", "bond_dissociation_enthalpy_kcal_per_mol": 86.0}
{"bond": "C-H", "radicals_formed": "CC(C)(C)c1[c]c(S)ncc1 + [H] (hydrogen atom)", "bond_dissociation_enthalpy_kcal_per_mol": 112.4}

CC(C)c1cc(-c2ccccc2)ccn1:

{"bond": "C-C", "radicals_formed": "[CH3] (methyl radical) + C[CH]c1cc(-c2ccccc2)ccn1", "bond_dissociation_enthalpy_kcal_per_mol": 77.4}
{"bond": "C-C", "radicals_formed": "C[CH]C (isopropyl radical) + [c]1cc(-c2ccccc2)ccn1", "bond_dissociation_enthalpy_kcal_per_mol": 98.1}
{"bond": "C-C", "radicals_formed": "CC(C)c1c[c]ccn1 + [c]1ccccc1 (phenyl radical)", "bond_dissociation_enthalpy_kcal_per_mol": 117.5}
{"bond": "C-H", "radicals_formed": "[CH2]C(C)c1cc(-c2ccccc2)ccn1 + [H] (hydrogen atom)", "bond_dissociation_enthalpy_kcal_per_mol": 102.1}
{"bond": "C-H", "radicals_formed": "C[C](C)c1cc(-c2ccccc2)ccn1 + [H] (hydrogen atom)", "bond_dissociation_enthalpy_kcal_per_mol": 86.6}
{"bond": "C-H", "radicals_formed": "CC(C)c1[c]c(-c2ccccc2)ccn1 + [H] (hydrogen atom)", "bond_dissociation_enthalpy_kcal_per_mol": 112.6}
{"bond": "C-H", "radicals_formed": "CC(C)c1cc(-c2[c]cccc2)ccn1 + [H] (hydrogen atom)", "bond_dissociation_enthalpy_kcal_per_mol": 112.6}
{"bond": "C-H", "radicals_formed": "CC(C)c1cc(-c2c[c]ccc2)ccn1 + [H] (hydrogen atom)", "bond_dissociation_enthalpy_kcal_per_mol": 112.7}
{"bond": "C-H", "radicals_formed": "CC(C)c1cc(-c2cc[c]cc2)ccn1 + [H] (hydrogen atom)", "bond_dissociation_enthalpy_kcal_per_mol": 113.0}
{"bond": "C-H", "radicals_formed": "CC(C)c1cc(-c2ccccc2)[c]cn1 + [H] (hydrogen atom)", "bond_dissociation_enthalpy_kcal_per_mol": 113.4}
{"bond": "C-H", "radicals_formed": "CC(C)c1cc(-c2ccccc2)c[c]n1 + [H] (hydrogen atom)", "bond_dissociation_enthalpy_kcal_per_mol": 106.9}

CC(C)c1cc(Br)ccn1:

{"bond": "C-C", "radicals_formed": "[CH3] (methyl radical) + C[CH]c1cc(Br)ccn1", "bond_dissociation_enthalpy_kcal_per_mol": 77.3}
{"bond": "C-C", "radicals_formed": "C[CH]C (isopropyl radical) + Brc1c[c]ncc1", "bond_dissociation_enthalpy_kcal_per_mol": 98.5}
{"bond": "C-Br", "radicals_formed": "CC(C)c1c[c]ccn1 + [Br] (bromine atom)", "bond_dissociation_enthalpy_kcal_per_mol": 81.2}
{"bond": "C-H", "radicals_formed": "[CH2]C(C)c1cc(Br)ccn1 + [H] (hydrogen atom)", "bond_dissociation_enthalpy_kcal_per_mol": 102.4}
{"bond": "C-H", "radicals_formed": "C[C](C)c1cc(Br)ccn1 + [H] (hydrogen atom)", "bond_dissociation_enthalpy_kcal_per_mol": 86.4}
{"bond": "C-H", "radicals_formed": "CC(C)c1[c]c(Br)ccn1 + [H] (hydrogen atom)", "bond_dissociation_enthalpy_kcal_per_mol": 114.1}
{"bond": "C-H", "radicals_formed": "CC(C)c1cc(Br)[c]cn1 + [H] (hydrogen atom)", "bond_dissociation_enthalpy_kcal_per_mol": 114.9}
{"bond": "C-H", "radicals_formed": "CC(C)c1cc(Br)c[c]n1 + [H] (hydrogen atom)", "bond_dissociation_enthalpy_kcal_per_mol": 106.9}